Reaction enthalpies from bond strengths (calculated, isolated molecules, 298.15 K, bond dissociation enthalpies in kcal/mol, ±0.6 kcal/mol)

CCc1ccc(C(N)=O)nc1 + methane, C -> CC(C)c1ccc(C(N)=O)nc1 + hydrogen, [H][H]
Broken: C-H in CCc1ccc(C(N)=O)nc1 86.8, C-H in methane, C 104.7
Formed: C-C in CC(C)c1ccc(C(N)=O)nc1 76.1, H-H in hydrogen, [H][H] 104.1
ΔH = 191.5 - 180.2 = 11.3 kcal/mol

CCCOC(=O)c1cccc(C2CC2)c1 + methane, C -> CCCOC + O=Cc1cccc(C2CC2)c1
Broken: O-C in CCCOC(=O)c1cccc(C2CC2)c1 100.4, C-H in methane, C 104.7
Formed: O-C in CCCOC 83.6, C-H in O=Cc1cccc(C2CC2)c1 90.8
ΔH = 205.1 - 174.4 = 30.7 kcal/mol